## Isomers, calculated (gas phase, 298.15 K)

### C7H6N6O4 (±0.7 kcal/mol)

| isomer | enthalpy above the lowest of these (kcal/mol) |
| --- | --- |
| Nc1nnc(NC(=O)c2ncc(C(=O)O)[nH]2)o1 | 0.0 |
| O=Cc1nc(OC(=O)c2nnn[nH]2)[nH]c1CO | 52.6 |
| N[C@H](Oc1cnc(C(=O)O)cn1)c1nnon1 | 69.1 |
| COc1cc(OC(=O)n2cnnn2)c(O)nn1 | 76.7 |
| Cc1nnc2nc(OCO)c([N+](=O)[O-])nc2n1 | 112.2 |

### C13H15NO3 (±0.3 kcal/mol)

| isomer | enthalpy above the lowest of these (kcal/mol) |
| --- | --- |
| Nc1ccc([C@H](O)[C@@H](O)Cc2ccco2)cc1 | 0.0 |
| Nc1ccc([C@H](O)[C@H](O)Cc2ccco2)cc1 | 0.2 |